Enthalpies of isomers, computed (isolated molecules, 298.15 K)

C4H9NO (±0.16 kcal/mol):

isomer: enthalpy above the lowest of these (kcal/mol)
NCC/C=C\O: 0.0
NCC/C=C/O: 4.3

C15H22N4O3S (±0.3 kcal/mol):

CNC(=O)[C@H](c1cccnn1)[C@]12CC[C@H](S(=O)(=O)CCN)[C@H]1C2: 0.0
CNC(=O)[C@H](c1cccnn1)[C@]12CC[C@@H](S(=O)(=O)CCN)[C@H]1C2: 1.3

C16H25N4O2P (±0.3 kcal/mol):

CP(C)[C@H]1CCCO[C@@H]1NC(=O)Nc1cc2c(nn1)CCCC2: 0.0
CP(C)[C@H]1CCCO[C@H]1NC(=O)Nc1cc2c(nn1)CCCC2: 0.2